**Proton affinities (computed, gas phase, 298.15 K, machine-learned potential, ±0.5 kcal/mol)**

NC(=O)NCF

ion formed: atom; proton affinity (kcal/mol)
- NC(=[OH+])NCF: O; 206.2

CC(C)CS(C)(=O)=O

- CC(C)CS(C)(=O)=[OH+]: O; 196.6

O=[N+]([O-])c1cncs1

- O=[N+]([O-])c1c[nH+]cs1: N; 201.5

C#Cc1cccc(N)n1

- C#Cc1cccc(N)[nH+]1: N; 226.7
- C#Cc1cccc([NH3+])n1: N; 207.2

O=C1CCC([N+](=O)[O-])O1

- O=[N+]([O-])C1CCC(=[OH+])O1: O; 187.1

C#CCC(C=O)COC

- C#CCC(C=O)C[OH+]C: O; 204.6
- C#CCC(C=[OH+])COC: O; 202.9

NCC=CC=CC=O

- [NH3+]CC=CC=CC=O: N; 222.4